Enthalpies of isomers of C8H15NO2S (calculated, isolated molecules, 298.15 K, ±0.01 eV)

isomer: ΔH relative to the lowest isomer listed (eV)
- C=C[C@H]1CCCC[C@@H]1S(N)(=O)=O: 0.000
- C=C[C@H]1CCCC[C@H]1S(N)(=O)=O: 0.054